Relaxed molecules: computed positions (nm); atoms in no particular order

atom x y z
H1 0.1672 0.3804 -0.3000
C2 0.2283 0.0425 -0.1232
C3 0.3262 0.0958 -0.2057
C4 0.0048 0.0520 -0.0171
H5 0.2463 -0.0521 -0.0741
N6 -0.1832 -0.1461 0.2073
H7 0.4197 0.0442 -0.2215
H8 -0.3501 -0.1916 0.3211
C9 -0.1428 -0.2845 0.1919
C10 0.0861 0.2318 -0.1673
N11 -0.1965 0.0507 0.0803
H12 -0.0345 -0.2920 0.1878
Cl13 0.4237 0.2837 -0.3730
C14 -0.1299 -0.0569 0.1171
H15 -0.3427 -0.0242 0.2629
C16 0.1075 0.1096 -0.1033
H17 -0.3877 -0.1537 0.1514
C18 0.3026 0.2174 -0.2689
H19 -0.1848 -0.3305 0.1017
C20 -0.3241 -0.1279 0.2368
O21 -0.1096 0.1211 -0.0041
C22 0.1834 0.2860 -0.2500
H23 -0.0072 0.2843 -0.1522
C24 -0.0008 -0.0621 0.0564
H25 -0.1770 -0.3404 0.2786
H26 0.0750 -0.1372 0.0671

Bonds of each atom but hydrogen, with their lengths:
C2: C3 0.1387, H5 0.1081, C16 0.1396
C3: C2 0.1387, H7 0.1080, C18 0.1391
C4: C16 0.1459, O21 0.1343, C24 0.1358
N6: C9 0.1450, C14 0.1376, C20 0.1451
C9: N6 0.1450, H12 0.1086, H19 0.1096, H25 0.1087
C10: C16 0.1396, C22 0.1387, H23 0.1081
N11: C14 0.1318, O21 0.1401
Cl13: C18 0.1729
C14: N6 0.1376, N11 0.1318, C24 0.1428
C16: C2 0.1396, C4 0.1459, C10 0.1396
C18: C3 0.1391, Cl13 0.1729, C22 0.1388
C20: N6 0.1451, H8 0.1088, H15 0.1085, H17 0.1096
O21: C4 0.1343, N11 0.1401
C22: H1 0.1080, C10 0.1387, C18 0.1388
C24: C4 0.1358, C14 0.1428, H26 0.1072

Aromatic bonds: C2:C3, C2:C16, C3:C18, C4:O21, C4:C24, C10:C16, C10:C22, N11:C14, N11:O21, C14:C24, C18:C22

SMILES: CN(C)c1cc(-c2ccc(Cl)cc2)on1

Atoms in the order of the SMILES: C9, N6, C20, C14, C24, C4, C16, C2, C3, C18, Cl13, C22, C10, O21, N11


atom x y z
O1 0.1161 -0.0830 0.0702
H2 -0.2541 0.4440 0.3982
C3 0.0433 -0.2379 -0.1888
C4 0.1104 -0.3492 -0.2638
C5 -0.0085 0.1161 0.1873
H6 -0.0553 -0.2214 -0.2323
C7 -0.2299 0.4470 0.2922
O8 0.2162 -0.3409 -0.3208
O9 0.0381 -0.4627 -0.2604
H10 0.0883 -0.5283 -0.3103
H11 0.0940 0.1253 0.2228
C12 0.0605 -0.0019 0.0006
H13 0.0283 -0.2698 -0.0857
C14 -0.1516 0.3298 0.2544
H15 -0.0511 0.0256 0.2302
C16 -0.0870 0.2333 0.2225
H17 0.2223 -0.1257 -0.1454
H18 -0.1744 0.5385 0.2723
H19 -0.3230 0.4504 0.2361
O20 0.0561 -0.0025 -0.1324
O21 -0.0074 0.1041 0.0438
C22 0.1263 -0.1115 -0.1942
H23 0.1426 -0.0796 -0.2967

Bonds of each atom but hydrogen, with their lengths:
O1: C12 0.1205
C3: C4 0.1501, H6 0.1090, H13 0.1090, C22 0.1513
C4: C3 0.1501, O8 0.1205, O9 0.1346
C5: H11 0.1089, H15 0.1088, C16 0.1454, O21 0.1440
C7: H2 0.1088, C14 0.1459, H18 0.1089, H19 0.1087
O8: C4 0.1205
O9: C4 0.1346, H10 0.0965
C12: O1 0.1205, O20 0.1331, O21 0.1331
C14: C7 0.1459, C16 0.1204
C16: C5 0.1454, C14 0.1204
O20: C12 0.1331, C22 0.1436
O21: C5 0.1440, C12 0.1331
C22: C3 0.1513, H17 0.1086, O20 0.1436, H23 0.1086

Double bonds: O1=C12, C4=O8
Triple bond: C14#C16

SMILES: CC#CCOC(=O)OCCC(=O)O

Atoms in the order of the SMILES: C7, C14, C16, C5, O21, C12, O1, O20, C22, C3, C4, O8, O9


atom x y z
O1 -0.2554 -0.1857 -0.0601
H2 0.0743 -0.0003 -0.1917
C3 -0.1182 0.0117 -0.0970
C4 -0.1082 0.2817 -0.1600
C5 0.1646 -0.1799 0.1141
H6 0.2143 0.1877 0.2204
C7 -0.0842 -0.1476 0.0958
C8 0.0730 0.0362 0.1652
H9 -0.0937 -0.2531 0.1217
Cl10 -0.1022 0.4500 -0.1995
C11 0.3110 0.0009 0.1770
C12 -0.2191 0.2313 -0.0932
H13 -0.3092 0.0558 -0.0097
H14 0.3777 -0.1976 0.1288
C15 -0.2235 0.0962 -0.0617
C16 -0.1240 -0.1333 -0.0525
H17 -0.1596 -0.0923 0.1519
H18 -0.3004 0.2971 -0.0664
H19 -0.2863 -0.1773 -0.1509
C20 -0.0026 0.1992 -0.1960
C21 -0.0339 -0.2165 -0.1357
C22 0.0536 -0.0965 0.1267
N23 0.0347 -0.2828 -0.2011
C24 0.2009 0.0847 0.1904
C25 0.2926 -0.1316 0.1390
H26 0.4105 0.0382 0.1965
H27 0.0826 0.2404 -0.2479
H28 0.1508 -0.2830 0.0843
C29 -0.0081 0.0640 -0.1641
H30 -0.0124 0.1020 0.1751

Bonds of each atom but hydrogen, with their lengths:
O1: C16 0.1417, H19 0.0963
C3: C15 0.1396, C16 0.1518, C29 0.1391
C4: Cl10 0.1730, C12 0.1389, C20 0.1388
C5: C22 0.1394, C25 0.1391, H28 0.1082
C7: H9 0.1090, C16 0.1542, H17 0.1090, C22 0.1502
C8: C22 0.1395, C24 0.1391, H30 0.1083
Cl10: C4 0.1730
C11: C24 0.1390, C25 0.1391, H26 0.1080
C12: C4 0.1389, C15 0.1388, H18 0.1080
C15: C3 0.1396, C12 0.1388, H13 0.1081
C16: O1 0.1417, C3 0.1518, C7 0.1542, C21 0.1482
C20: C4 0.1388, H27 0.1079, C29 0.1390
C21: C16 0.1482, N23 0.1157
C22: C5 0.1394, C7 0.1502, C8 0.1395
N23: C21 0.1157
C24: H6 0.1081, C8 0.1391, C11 0.1390
C25: C5 0.1391, C11 0.1391, H14 0.1082
C29: H2 0.1081, C3 0.1391, C20 0.1390

Triple bond: C21#N23
Aromatic bonds: C3:C15, C3:C29, C4:C12, C4:C20, C5:C22, C5:C25, C8:C22, C8:C24, C11:C24, C11:C25, C12:C15, C20:C29

SMILES: N#C[C@@](O)(Cc1ccccc1)c1ccc(Cl)cc1

Atoms in the order of the SMILES: N23, C21, C16, O1, C7, C22, C8, C24, C11, C25, C5, C3, C29, C20, C4, Cl10, C12, C15